## Bond strengths (computed, isolated molecules, 298.15 K, ±0.03 eV)

### OC(c1ccccc1)c1[nH]ncc1OC(F)(F)F

bond: radicals formed; bond dissociation enthalpy (eV)
- C-O: [OH] (hydroxyl radical) + FC(F)(F)Oc1cn[nH]c1[CH]c1ccccc1; 3.344
- C-C: O[CH]c1[nH]ncc1OC(F)(F)F + [c]1ccccc1 (phenyl radical); 3.868
- C-C: O[CH]c1ccccc1 + FC(F)(F)Oc1[c][nH]nc1; 4.277
- C-O: OC(c1ccccc1)c1[c]cn[nH]1 + [O]C(F)(F)F; 4.995
- C-O: [O]c1cn[nH]c1C(O)c1ccccc1 + F[C](F)F; 3.281
- C-F: OC(c1ccccc1)c1[nH]ncc1O[C](F)F + [F] (fluorine atom); 5.570
- O-H: [O]C(c1ccccc1)c1[nH]ncc1OC(F)(F)F + [H] (hydrogen atom); 4.668
- C-H: O[C](c1ccccc1)c1[nH]ncc1OC(F)(F)F + [H] (hydrogen atom); 3.427
- C-H: OC(c1[c]cccc1)c1[nH]ncc1OC(F)(F)F + [H] (hydrogen atom); 4.909
- C-H: OC(c1c[c]ccc1)c1[nH]ncc1OC(F)(F)F + [H] (hydrogen atom); 4.894
- C-H: OC(c1cc[c]cc1)c1[nH]ncc1OC(F)(F)F + [H] (hydrogen atom); 4.899
- N-H: OC(C1=C(OC(F)(F)F)C=N[N]1)c1ccccc1 + [H] (hydrogen atom); 4.550
- C-H: OC(c1ccccc1)c1[nH]n[c]c1OC(F)(F)F + [H] (hydrogen atom); 5.148

### OC(c1ccccc1)c1ccnnc1CCCc1ccccc1

- C-O: [OH] (hydroxyl radical) + [CH](c1ccccc1)c1ccnnc1CCCc1ccccc1; 3.364
- C-C: O[CH]c1ccnnc1CCCc1ccccc1 + [c]1ccccc1 (phenyl radical); 3.804
- C-C: O[CH]c1ccccc1 + [c]1ccnnc1CCCc1ccccc1; 3.768
- C-C: OC(c1[c]nncc1)c1ccccc1 + [CH2]CCc1ccccc1; 4.428
- C-C: [CH2]c1nnccc1C(O)c1ccccc1 + [CH2]Cc1ccccc1; 3.546
- C-C: [CH2]Cc1nnccc1C(O)c1ccccc1 + [CH2]c1ccccc1 (benzyl radical); 3.424
- C-C: [CH2]CCc1nnccc1C(O)c1ccccc1 + [c]1ccccc1 (phenyl radical); 4.496
- O-H: [O]C(c1ccccc1)c1ccnnc1CCCc1ccccc1 + [H] (hydrogen atom); 4.604
- C-H: O[C](c1ccccc1)c1ccnnc1CCCc1ccccc1 + [H] (hydrogen atom); 3.497
- C-H: OC(c1[c]cccc1)c1ccnnc1CCCc1ccccc1 + [H] (hydrogen atom); 4.876
- C-H: OC(c1c[c]ccc1)c1ccnnc1CCCc1ccccc1 + [H] (hydrogen atom); 4.887
- C-H: OC(c1cc[c]cc1)c1ccnnc1CCCc1ccccc1 + [H] (hydrogen atom); 4.849
- C-H: OC(c1ccccc1)c1[c]cnnc1CCCc1ccccc1 + [H] (hydrogen atom); 4.814
- C-H: OC(c1ccccc1)c1c[c]nnc1CCCc1ccccc1 + [H] (hydrogen atom); 4.715
- C-H: OC(c1ccccc1)c1ccnnc1[CH]CCc1ccccc1 + [H] (hydrogen atom); 3.860
- C-H: OC(c1ccccc1)c1ccnnc1C[CH]Cc1ccccc1 + [H] (hydrogen atom); 4.271
- C-H: OC(c1ccccc1)c1ccnnc1CC[CH]c1ccccc1 + [H] (hydrogen atom); 3.808
- C-H: OC(c1ccccc1)c1ccnnc1CCCc1[c]cccc1 + [H] (hydrogen atom); 4.832
- C-H: OC(c1ccccc1)c1ccnnc1CCCc1c[c]ccc1 + [H] (hydrogen atom); 4.871
- C-H: OC(c1ccccc1)c1ccnnc1CCCc1cc[c]cc1 + [H] (hydrogen atom); 4.901

### OC(c1cccnn1)c1cnncc1CCc1ccc[nH]1

- C-O: [OH] (hydroxyl radical) + [CH](c1cccnn1)c1cnncc1CCc1ccc[nH]1; 3.571
- C-C: O[CH]c1cnncc1CCc1ccc[nH]1 + [c]1cccnn1; 3.747
- C-C: O[CH]c1cccnn1 + [c]1cnncc1CCc1ccc[nH]1; 3.670
- C-C: OC(c1[c]cnnc1)c1cccnn1 + [CH2]Cc1ccc[nH]1; 4.563
- C-C: [CH2]c1cnncc1C(O)c1cccnn1 + [CH2]c1ccc[nH]1; 2.889
- C-C: [CH2]Cc1cnncc1C(O)c1cccnn1 + [c]1ccc[nH]1; 4.952
- O-H: [O]C(c1cccnn1)c1cnncc1CCc1ccc[nH]1 + [H] (hydrogen atom); 4.605
- C-H: O[C](c1cccnn1)c1cnncc1CCc1ccc[nH]1 + [H] (hydrogen atom); 3.314
- C-H: OC(c1[c]ccnn1)c1cnncc1CCc1ccc[nH]1 + [H] (hydrogen atom); 4.858
- C-H: OC(c1c[c]cnn1)c1cnncc1CCc1ccc[nH]1 + [H] (hydrogen atom); 4.876
- C-H: OC(c1cc[c]nn1)c1cnncc1CCc1ccc[nH]1 + [H] (hydrogen atom); 4.755
- C-H: OC(c1cccnn1)c1[c]nncc1CCc1ccc[nH]1 + [H] (hydrogen atom); 4.672
- C-H: OC(c1cccnn1)c1cnn[c]c1CCc1ccc[nH]1 + [H] (hydrogen atom); 4.645
- C-H: OC(c1cccnn1)c1cnncc1[CH]Cc1ccc[nH]1 + [H] (hydrogen atom); 3.897
- C-H: OC(c1cccnn1)c1cnncc1C[CH]c1ccc[nH]1 + [H] (hydrogen atom); 3.845
- C-H: OC(c1cccnn1)c1cnncc1CCc1[c]cc[nH]1 + [H] (hydrogen atom); 5.148
- C-H: OC(c1cccnn1)c1cnncc1CCc1c[c]c[nH]1 + [H] (hydrogen atom); 5.164
- C-H: OC(c1cccnn1)c1cnncc1CCc1cc[c][nH]1 + [H] (hydrogen atom); 5.192
- N-H: OC(c1cccnn1)c1cnncc1CCC1=CC=C[N]1 + [H] (hydrogen atom); 4.049

### OC(c1cccs1)C1CCCc2cnoc21

- C-O: [OH] (hydroxyl radical) + [CH](c1cccs1)C1CCCc2cnoc21; 3.593
- C-C: O[CH]C1CCCc2cnoc21 + [c]1cccs1; 4.543
- C-C: O[CH]c1cccs1 + [CH]1CCCc2cnoc21; 2.676
- O-H: [O]C(c1cccs1)C1CCCc2cnoc21 + [H] (hydrogen atom); 4.624
- C-H: O[C](c1cccs1)C1CCCc2cnoc21 + [H] (hydrogen atom); 3.589
- C-H: OC(c1[c]ccs1)C1CCCc2cnoc21 + [H] (hydrogen atom); 5.007
- C-H: OC(c1c[c]cs1)C1CCCc2cnoc21 + [H] (hydrogen atom); 5.005
- C-H: OC(c1cc[c]s1)C1CCCc2cnoc21 + [H] (hydrogen atom); 5.094
- C-H: OC([C]1CCCc2cnoc21)c1cccs1 + [H] (hydrogen atom); 3.729
- C-H: OC(c1cccs1)C1[CH]CCc2cnoc21 + [H] (hydrogen atom); 4.322
- C-H: OC(c1cccs1)C1C[CH]Cc2cnoc21 + [H] (hydrogen atom); 4.319
- C-H: OC(c1cccs1)C1CC[CH]c2cnoc21 + [H] (hydrogen atom); 3.907
- C-H: OC(c1cccs1)C1CCCc2[c]noc21 + [H] (hydrogen atom); 5.047